Molecules relaxed and distorted, calculated positions (bohr). Atoms in the order of the SMILES, hydrogens last

## N#CCCCCC#N

0.0109 hartree higher:
atom  x (bohr)  y (bohr)  z (bohr)
N1    -1.471    5.786     0.234
C2    -0.451    4.079     1.142
C3    0.778     1.845     2.210
C4    -0.845    -0.533    1.892
C5    -1.601    -0.826    -0.810
C6    0.460     -1.098    -2.735
C7    2.428     -2.887    -1.977
N8    3.959     -4.283    -1.282
H9    2.607     1.613     1.291
H10   1.153     2.192     4.203
H11   -2.506    -0.380    3.099
H12   0.260     -2.135    2.568
H13   -3.000    0.484     -1.409
H14   -2.744    -2.782    -0.879
H15   -0.251    -1.651    -4.586
H16   1.327     0.756     -2.956

Relaxed:
atom  x (bohr)  y (bohr)  z (bohr)
N1    -1.471    5.786     0.234
C2    -0.451    4.079     1.142
C3    0.778     1.845     2.210
C4    -0.845    -0.533    1.892
C5    -1.706    -1.005    -0.816
C6    0.460     -1.098    -2.735
C7    2.428     -2.887    -1.977
N8    3.959     -4.283    -1.282
H9    2.607     1.613     1.291
H10   1.153     2.192     4.203
H11   -2.506    -0.380    3.099
H12   0.260     -2.135    2.568
H13   -3.000    0.484     -1.409
H14   -2.744    -2.782    -0.879
H15   -0.251    -1.651    -4.586
H16   1.327     0.756     -2.956

## CN(C)CC=C=Cc1ccc(N)cc1

0.0184 hartree higher:
atom  x (bohr)  y (bohr)  z (bohr)
C1    7.715     4.094     -1.271
N2    5.915     2.252     -2.079
C3    5.517     0.407     -0.072
C4    3.590     3.466     -2.745
C5    1.800     1.668     -3.828
C6    -0.612    1.467     -3.161
C7    -2.897    1.200     -2.326
C8    -3.800    -0.572    -0.348
C9    -6.298    -0.702    0.159
C10   -7.310    -2.334    2.080
C11   -5.670    -3.919    3.394
N12   -6.454    -5.518    5.296
C13   -3.013    -3.809    2.788
C14   -2.202    -2.219    0.924
H15   8.196     5.488     -2.779
H16   9.521     3.265     -0.902
H17   7.153     5.222     0.451
H18   7.339     -0.401    0.396
H19   4.265     -1.030    -0.594
H20   4.701     1.424     1.632
H21   2.690     4.439     -1.028
H22   4.024     4.925     -4.072
H23   2.484     0.588     -5.464
H24   -4.400    2.415     -3.200
H25   -7.670    0.561     -0.770
H26   -9.264    -2.413    2.575
H27   -5.336    -7.004    5.572
H28   -8.317    -6.015    5.132
H29   -1.674    -4.940    3.783
H30   -0.118    -2.059    0.545

Relaxed:
atom  x (bohr)  y (bohr)  z (bohr)
C1    7.783     4.164     -1.264
N2    5.946     2.278     -2.038
C3    5.558     0.459     -0.022
C4    3.585     3.509     -2.729
C5    1.742     1.678     -3.884
C6    -0.598    1.429     -3.130
C7    -2.940    1.199     -2.341
C8    -3.810    -0.567    -0.383
C9    -6.370    -0.693    0.223
C10   -7.260    -2.340    2.061
C11   -5.594    -3.919    3.353
N12   -6.453    -5.505    5.283
C13   -3.021    -3.795    2.765
C14   -2.150    -2.148    0.930
H15   8.102     5.495     -2.800
H16   9.568     3.243     -0.819
H17   7.162     5.230     0.412
H18   7.361     -0.403    0.473
H19   4.276     -1.021    -0.647
H20   4.758     1.340     1.688
H21   2.696     4.445     -1.097
H22   4.034     4.967     -4.118
H23   2.440     0.547     -5.447
H24   -4.371    2.395     -3.195
H25   -7.694    0.514     -0.764
H26   -9.257    -2.398    2.502
H27   -5.353    -7.025    5.590
H28   -8.283    -5.999    5.127
H29   -1.703    -4.996    3.769
H30   -0.151    -2.081    0.498

## CC(C)(C)c1ccc(S(C)(=O)=O)cc1

0.0754 hartree higher:
atom  x (bohr)  y (bohr)  z (bohr)
C1    -3.684    4.777     0.523
C2    -1.035    4.063     0.082
C3    -0.148    4.986     -2.524
C4    0.614     5.635     2.027
C5    -0.333    1.326     0.189
C6    -1.970    -0.395    1.004
C7    -1.664    -3.042    1.208
C8    0.980     -3.731    0.637
S9    1.812     -6.896    1.019
C10   1.327     -8.181    -2.016
O11   -0.103    -8.182    2.571
O12   4.347     -7.202    1.542
C13   2.893     -2.066    0.102
C14   2.192     0.490     -0.012
H15   -4.945    3.666     -1.002
H16   -4.268    4.112     2.314
H17   -4.120    6.818     0.182
H18   1.822     4.750     -2.921
H19   -0.761    7.076     -2.790
H20   -1.164    3.918     -4.154
H21   2.578     5.418     1.763
H22   0.163     5.124     3.916
H23   0.122     7.839     1.891
H24   -4.116    0.055     1.267
H25   -2.919    -4.421    1.580
H26   -0.559    -7.987    -2.679
H27   2.581     -7.165    -3.384
H28   1.655     -10.088   -2.053
H29   4.851     -2.626    -0.119
H30   3.641     1.960     -0.443

Relaxed:
atom  x (bohr)  y (bohr)  z (bohr)
C1    -3.716    4.702     0.448
C2    -0.914    4.149     0.039
C3    -0.188    5.044     -2.618
C4    0.608     5.638     2.005
C5    -0.306    1.347     0.300
C6    -2.137    -0.453    0.901
C7    -1.522    -2.998    1.142
C8    0.959     -3.764    0.772
S9    1.741     -6.987    1.042
C10   1.340     -8.140    -2.067
O11   -0.125    -8.180    2.602
O12   4.375     -7.171    1.647
C13   2.830     -2.012    0.182
C14   2.184     0.516     -0.048
H15   -4.892    3.719     -0.928
H16   -4.328    4.167     2.342
H17   -4.045    6.722     0.229
H18   1.821     4.783     -2.986
H19   -0.615    7.050     -2.824
H20   -1.240    4.007     -4.052
H21   2.634     5.378     1.754
H22   0.116     5.039     3.913
H23   0.198     7.650     1.831
H24   -4.073    0.111     1.208
H25   -2.938    -4.379    1.652
H26   -0.614    -7.870    -2.634
H27   2.627     -7.150    -3.321
H28   1.801     -10.143   -1.992
H29   4.762     -2.634    -0.046
H30   3.652     1.866     -0.491

## C#CC[C@@](O)(CN)OC

Relaxed:
atom  x (bohr)  y (bohr)  z (bohr)
C1    -1.615    -2.193    5.613
C2    -1.800    -2.234    3.343
C3    -1.993    -2.302    0.590
C4    -0.604    -0.126    -0.715
O5    -1.864    2.149     -0.304
C6    2.171     0.110     0.153
N7    2.373     1.861     2.277
O8    -0.700    -0.805    -3.289
C9    -0.265    1.191     -5.018
H10   -1.500    -2.172    7.617
H11   -1.228    -4.079    -0.117
H12   -3.969    -2.184    0.021
H13   -0.776    3.100     0.831
H14   3.255     0.884     -1.413
H15   2.900     -1.783    0.545
H16   4.147     2.539     2.442
H17   1.907     0.993     3.913
H18   1.517     2.166     -4.655
H19   -1.790    2.567     -4.963
H20   -0.175    0.315     -6.872

0.2913 hartree higher:
atom  x (bohr)  y (bohr)  z (bohr)
C1    -1.619    -2.186    5.254
C2    -2.079    -2.228    3.189
C3    -1.819    -2.296    0.367
C4    -0.565    -0.172    -0.934
O5    -1.693    2.339     -0.529
C6    1.929     0.219     -0.009
N7    2.748     1.810     2.318
O8    -0.800    -0.914    -3.204
C9    -0.293    1.193     -5.019
H10   -1.676    -2.242    8.037
H11   -1.097    -3.741    -0.280
H12   -4.221    -2.191    0.307
H13   -0.851    3.183     0.820
H14   3.289     0.631     -1.401
H15   2.852     -1.990    0.596
H16   4.127     2.832     2.482
H17   1.923     0.860     4.141
H18   1.365     2.232     -4.540
H19   -1.668    2.142     -5.177
H20   -0.226    0.205     -6.705

## O=C[C@@H]1N[C@@H]1OC(F)(F)F

Relaxed:
atom  x (bohr)  y (bohr)  z (bohr)
O1    -0.352    4.397     0.249
C2    1.216     3.108     -0.792
C3    0.538     0.893     -2.387
N4    -2.168    0.453     -2.877
C5    -0.898    -1.215    -1.191
O6    -1.587    -1.009    1.366
C7    0.057     -2.036    3.015
F8    0.403     -4.502    2.609
F9    2.338     -0.954    2.890
F10   -0.847    -1.723    5.308
H11   3.246     3.516     -0.620
H12   1.815     0.457     -3.922
H13   -3.134    1.760     -1.841
H14   -0.626    -3.144    -1.804

0.1140 hartree higher:
atom  x (bohr)  y (bohr)  z (bohr)
O1    -0.352    4.397     0.249
C2    1.216     3.108     -0.792
C3    0.538     0.893     -2.387
N4    -2.168    0.453     -2.877
C5    -0.898    -1.215    -1.191
O6    -1.587    -1.009    1.366
C7    0.328     -2.130    2.326
F8    0.403     -4.502    2.609
F9    2.338     -0.954    2.890
F10   -0.847    -1.723    5.308
H11   3.246     3.516     -0.620
H12   1.815     0.457     -3.922
H13   -3.134    1.760     -1.841
H14   -0.626    -3.144    -1.804

## NC(=O)CC(=O)OC(=O)CC(F)(F)F

Relaxed:
atom  x (bohr)  y (bohr)  z (bohr)
N1    -2.550    -2.103    -5.175
C2    -1.374    -1.761    -2.933
O3    -2.508    -1.213    -1.010
C4    1.483     -2.069    -3.045
C5    2.641     -2.969    -0.601
O6    3.919     -4.818    -0.441
O7    2.085     -1.663    1.582
C8    1.378     0.834     1.540
O9    2.061     2.312     -0.018
C10   -0.232    1.355     3.817
C11   -0.824    4.114     4.187
F12   1.262     5.497     4.500
F13   -2.234    4.401     6.272
F14   -2.119    5.089     2.265
H15   -4.419    -1.791    -5.263
H16   -1.598    -2.513    -6.755
H17   2.280     -0.233    -3.526
H18   2.029     -3.439    -4.474
H19   0.714     0.649     5.501
H20   -1.990    0.317     3.578

0.2733 hartree higher:
atom  x (bohr)  y (bohr)  z (bohr)
N1    -2.831    -2.069    -5.254
C2    -1.249    -1.548    -2.913
O3    -2.522    -1.190    -0.918
C4    1.278     -2.048    -3.290
C5    2.483     -2.805    -0.718
O6    4.126     -4.914    -0.700
O7    2.101     -1.837    1.486
C8    1.505     1.032     1.615
O9    2.143     2.234     0.035
C10   -0.325    1.413     3.935
C11   -0.550    4.081     4.417
F12   1.535     5.471     4.479
F13   -2.043    4.500     6.268
F14   -2.247    5.130     2.049
H15   -4.258    -1.937    -5.170
H16   -1.533    -2.513    -6.537
H17   2.260     -0.276    -3.511
H18   1.699     -3.740    -4.299
H19   0.772     0.631     5.477
H20   -1.820    -0.016    3.334

## N[C@@H](OC(F)(F)F)C(=O)NCc1cccs1

Relaxed:
atom  x (bohr)  y (bohr)  z (bohr)
N1    2.279     -1.943    3.524
C2    3.754     -0.890    1.531
O3    6.024     -2.298    0.994
C4    8.110     -1.463    2.143
F5    9.993     -2.998    1.596
F6    7.858     -1.394    4.677
F7    8.747     0.875     1.443
C8    2.306     -0.766    -0.983
O9    3.400     -0.580    -2.989
N10   -0.231    -0.760    -0.701
C11   -1.912    -0.423    -2.839
C12   -4.161    1.139     -2.151
C13   -6.646    0.441     -2.239
C14   -8.313    2.399     -1.454
C15   -7.051    4.542     -0.774
S16   -3.850    4.200     -1.094
H17   2.003     -3.814    3.243
H18   3.142     -1.716    5.211
H19   4.273     1.041     2.025
H20   -0.931    -0.897    1.061
H21   -0.797    0.440     -4.339
H22   -2.579    -2.246    -3.538
H23   -7.250    -1.407    -2.854
H24   -10.343   2.221     -1.391
H25   -7.828    6.298     -0.099

0.0188 hartree higher:
atom  x (bohr)  y (bohr)  z (bohr)
N1    2.263     -1.942    3.607
C2    3.798     -0.937    1.534
O3    5.984     -2.294    1.055
C4    8.116     -1.378    2.196
F5    9.957     -3.022    1.564
F6    7.855     -1.321    4.676
F7    8.741     0.864     1.487
C8    2.304     -0.786    -0.965
O9    3.372     -0.574    -2.981
N10   -0.273    -0.736    -0.746
C11   -1.971    -0.467    -2.816
C12   -4.118    1.109     -2.098
C13   -6.657    0.488     -2.270
C14   -8.276    2.387     -1.415
C15   -7.046    4.552     -0.729
S16   -3.871    4.234     -1.082
H17   1.943     -3.765    3.284
H18   3.131     -1.640    5.201
H19   4.251     1.019     2.053
H20   -0.873    -0.891    1.108
H21   -0.785    0.450     -4.296
H22   -2.601    -2.271    -3.544
H23   -7.290    -1.545    -2.872
H24   -10.332   2.158     -1.369
H25   -7.768    6.304     -0.107